## Tautomeric equilibria, calculated (isolated molecules, 298.15 K, from a machine-learned potential, ±0.6 kcal/mol)

tautomer A	tautomer B	ΔH (A to B) (kcal/mol)	ΔG (A to B) (kcal/mol)
O=C(Nc1ccccc1)c1cc[nH]c1	OC(=Nc1ccccc1)c1cc[nH]c1	9.2	9.6
O=C(Nc1ccccc1)c1cc[nH]c1	OC(=Nc1ccccc1)C1C=CN=C1	31.7	31.7
O=C(Nc1ccccc1)c1cc[nH]c1	O=C(Nc1ccccc1)C1C=CN=C1	19.0	19.1
O=C(Nc1ccccc1)c1cc[nH]c1	OC(Nc1ccccc1)=C1C=CN=C1	28.5	28.4